Geometry (computed, isolated molecules, Å, at the energy minimum)

35
C15H18OSi
C -2.158 1.364 1.535
H -2.148 3.770 0.168
H -3.763 -0.558 0.452
H -2.865 1.818 -1.062
H 1.016 -4.158 0.344
C -2.496 -2.273 0.473
C -1.244 -2.791 0.812
C -0.297 -1.962 1.404
H -3.187 1.503 1.873
C 2.109 2.922 -0.953
H 0.169 -5.700 0.594
H 2.835 3.715 -0.819
C 0.800 3.105 -0.520
H 0.678 -2.333 1.678
H 4.380 2.468 -2.303
H 0.137 0.012 2.103
H -0.484 0.116 -1.453
O -1.050 -4.109 0.529
H 4.519 1.100 -1.206
H -1.505 1.782 2.304
H -3.222 -2.931 0.016
H 3.969 0.843 -2.858
C -0.612 -0.625 1.651
C 0.205 -4.654 0.880
Si -1.903 2.328 -0.061
C 0.234 0.914 -1.306
C -2.789 -0.945 0.725
H 1.823 -0.194 -2.221
H 0.383 -4.577 1.954
C -1.854 -0.093 1.325
C 1.542 0.733 -1.738
C -0.165 2.106 -0.686
C 2.499 1.733 -1.566
C 3.919 1.526 -2.012
H 0.527 4.045 -0.056
SMILES: COc1ccc(C[SiH2]c2ccc(C)cc2)cc1

25
C8H11N3O2S
H 1.599 -1.245 -3.029
C 0.975 -0.793 -2.259
H -3.698 -1.851 2.359
C -0.945 -1.247 -0.785
C -0.366 -0.516 0.206
O 0.366 1.931 1.008
C 1.343 1.242 0.409
H -0.121 -2.655 -2.153
O 2.450 1.682 0.192
C 0.767 3.224 1.465
N 0.945 -0.029 0.064
H 2.678 -0.211 -1.038
N -1.056 -0.399 1.393
H 1.125 3.829 0.637
H 1.555 3.135 2.208
H 1.929 -1.747 -0.570
H 0.756 0.230 -2.570
C -2.186 -1.023 1.295
H -1.007 -1.354 -2.926
H -0.124 3.659 1.903
N -3.143 -1.014 2.287
H -2.767 -0.712 3.171
C -0.327 -1.582 -2.104
S -2.482 -1.819 -0.224
C 1.735 -0.738 -0.938
SMILES: COC(=O)N1CCCc2sc(N)nc21

17
C5H10O2
H -0.627 0.485 2.056
C -1.024 -1.168 1.180
H -1.128 -1.221 -0.956
O -1.058 0.717 -0.241
H -0.707 -2.205 1.287
H 2.035 1.066 -1.274
H -0.234 2.500 -0.775
H 1.442 -1.080 0.402
H 1.516 1.289 0.402
C -0.101 1.445 -0.998
C 1.235 0.870 -0.563
C -0.617 -0.644 -0.179
O -0.404 -0.435 2.219
H 1.148 -1.157 -1.338
C 0.905 -0.619 -0.423
H -2.113 -1.127 1.271
H -0.268 1.283 -2.069
SMILES: OC[C@@H]1CCCO1

27
C9H15N2P
H -1.554 -2.033 2.848
H 0.463 3.673 -2.286
C 0.948 2.433 -0.581
C 0.177 3.289 0.422
C -0.177 -1.092 0.286
H 0.577 3.174 1.429
N 2.123 -1.007 0.468
P -1.712 -2.107 0.425
H -2.169 -3.587 2.280
H -0.203 -3.898 -0.278
H 0.968 2.035 -2.718
C 2.081 0.277 0.113
H -0.876 3.007 0.442
C -1.185 -3.544 -0.588
H 3.046 0.766 0.066
C -1.427 -2.810 2.096
H -0.425 -3.230 2.175
H -0.641 2.318 -2.052
H -1.153 -3.260 -1.639
H -1.225 0.686 -0.298
H 0.236 4.342 0.146
H -1.920 -4.340 -0.473
C -0.257 0.249 -0.090
N 0.989 -1.694 0.555
H 1.994 2.747 -0.568
C 0.914 0.980 -0.185
C 0.405 2.625 -1.996
SMILES: CC(C)c1cnnc(P(C)C)c1

35
C13H18O4
H -0.247 -2.350 6.051
H 0.966 4.429 -0.838
H -2.186 0.440 3.246
C -1.359 0.093 2.642
C -0.957 0.003 -1.785
H 1.469 0.053 -3.198
C 0.128 -2.172 5.049
C 0.103 0.555 -0.831
H -0.182 -1.021 -4.280
H -1.926 0.055 -1.286
H 0.488 -2.534 -3.674
O 0.044 2.007 -0.835
C 0.298 -1.493 -3.416
O 1.565 -0.907 -3.178
C 0.539 4.093 -1.780
H 0.133 -3.109 4.489
C -0.475 -0.840 3.193
O -0.752 -1.233 4.464
H 1.093 0.263 -1.168
C -0.648 -1.429 -2.223
H -0.227 -1.994 -1.388
H -1.010 0.643 -2.667
C -1.169 0.550 1.352
C 0.637 2.601 -1.875
H 1.300 -2.016 2.846
H 1.144 -1.779 5.104
H 1.630 -1.169 0.567
C 0.601 -1.299 2.444
H -1.574 -1.931 -2.510
C 0.786 -0.816 1.147
H -0.508 4.389 -1.793
C -0.089 0.100 0.585
H -1.858 1.274 0.937
H 1.063 4.544 -2.615
O 1.183 2.003 -2.776
SMILES: COc1ccc([C@@H](CCCO)OC(C)=O)cc1